Geometry, calculated (isolated molecules, Å, at the energy minimum):

c1cc(Sc2nnno2)nnn1, C4H2N6OS:

Rotational constants (GHz): 2.635, 0.475, 0.402

14
c1cc(Sc2nnno2)nnn1 C4H2N6OS
H -0.7157 3.2134 -0.0081
S -0.3348 -1.7105 0.6273
N 2.5209 -1.4254 -1.9090
C -0.8424 -0.0219 0.7378
N 2.5303 -2.6481 -1.6936
C -0.3502 1.0937 0.0854
C -0.9994 2.2653 0.4259
N -2.0077 2.3181 1.3005
N 1.5503 -0.7622 -1.1860
O 1.4880 -2.9117 -0.7387
N -2.4202 1.2050 1.8778
H 0.4626 1.0529 -0.6198
C 0.9718 -1.7126 -0.5089
N -1.8535 0.0440 1.6095

OCN1CCN(S)CC1, C5H12N2OS:

Rotational constants (GHz): 4.051, 0.678, 0.611

21
OCN1CCN(S)CC1 C5H12N2OS
N -1.1208 -0.3248 1.4896
H -0.1167 -1.5757 -1.4825
N 0.6108 0.2086 -0.6992
S -2.5056 -0.3062 2.4588
C 1.8422 0.1344 -1.4518
C 0.8165 0.8457 0.5930
H -2.0089 -0.4189 -0.4268
H -1.1680 1.6498 0.7359
H -3.3269 0.4560 1.6966
H 2.5253 -0.6295 -1.0589
H 1.2504 1.8337 0.4347
H 1.5057 0.2636 1.2243
C -0.5080 0.9889 1.3167
O 1.6032 -0.2305 -2.7864
C 0.0221 -1.1118 -0.5081
H -1.7347 -1.9738 0.3860
H -0.3572 1.4275 2.3009
H 0.9591 0.3935 -3.1315
H 2.3304 1.1105 -1.3820
C -1.3099 -0.9893 0.2023
H 0.6909 -1.7517 0.0884

N#CS[C@H]1CC[C@H](CN)C[C@H](N)[C@@H]1C(=O)COC(F)(F)F, C12H18F3N3O2S:

Rotational constants (GHz): 0.381, 0.168, 0.131

39
N#CS[C@H]1CC[C@H](CN)C[C@H](N)[C@@H]1C(=O)COC(F)(F)F C12H18F3N3O2S
H -1.3165 0.6238 -3.2091
S -0.2242 -3.2155 -1.0431
H 0.1751 2.1033 1.2749
N -0.1237 1.9384 -1.2419
H 0.4864 -0.6297 -1.9475
C -1.8795 -0.2141 -2.7962
C 0.1502 -1.6811 -0.1010
H 2.3214 -0.3273 4.4835
H 0.4141 2.7866 -1.1241
H -0.7153 0.6000 1.3820
H 1.5320 0.8913 -0.6185
H 2.4378 1.1931 5.0219
H 2.3311 0.8636 1.5216
F -3.3646 1.9428 -2.0929
F -5.0343 1.1460 -3.2031
C 1.4799 -1.0417 1.9634
H -1.5625 -1.1253 -3.3038
C 1.0390 -3.1315 -2.1620
H 0.6364 -1.4353 2.5430
C 1.2716 1.0260 3.3535
N 1.9012 -3.0618 -2.9386
F -3.2491 1.7834 -4.2254
C -3.7193 1.1733 -3.1303
O -2.3822 -0.3616 -0.4601
H 2.2857 -1.3535 -0.0351
C 1.3907 0.4805 1.9334
C 0.4571 0.8650 -0.4287
O -3.2755 -0.0848 -3.0213
C -1.5420 -0.3509 -1.3274
N 2.4106 0.6331 4.1811
H 0.3033 0.7136 3.7677
H 1.2600 2.1155 3.3061
H 2.3891 -1.3186 2.4993
C -0.0573 -0.4738 -1.0119
H -1.0630 2.1519 -0.9227
C 0.2450 1.0296 1.0813
H -0.6540 -1.7003 0.6389
H 1.7450 -2.8011 0.7825
C 1.5002 -1.7532 0.6107

N#CS[C@H]1CC[C@H](CN)C[C@@H](N)[C@H]1C(=O)COC(F)(F)F, C12H18F3N3O2S:

Rotational constants (GHz): 0.450, 0.153, 0.131

39
N#CS[C@H]1CC[C@H](CN)C[C@@H](N)[C@H]1C(=O)COC(F)(F)F C12H18F3N3O2S
C 3.9072 2.1318 -2.8365
H -2.8947 -1.2526 -0.7708
O 2.6585 1.7510 -2.5442
S -0.0133 3.1234 1.0422
C 1.5073 3.0767 1.7726
N 2.5659 3.0142 2.2504
C -0.4007 1.3224 1.1075
C -0.7891 -1.3948 -0.5502
H -4.5354 -2.6626 0.5810
H 1.4102 -2.6632 -0.2324
F 4.3169 3.1628 -2.0888
H -3.5221 -0.0418 1.1155
H -0.3957 1.0652 2.1679
H -2.0901 -0.4185 2.0114
H -1.8539 1.3081 -0.4933
C 0.6820 0.4978 0.4117
C -2.1933 -1.3422 0.0659
F 3.9443 2.4958 -4.1032
H -1.8054 -2.7823 1.6103
H 3.0247 0.3624 -1.0446
C 2.4795 1.2926 -1.2130
H 2.3124 -1.6118 0.6184
C -2.5036 -2.6570 0.7777
C 0.3616 -1.0133 0.3812
H -0.7461 -0.7748 -1.4421
H -2.3224 -3.4830 0.0794
C -2.4463 -0.1615 1.0086
H 2.8178 2.0413 -0.4913
H -0.6140 -2.4198 -0.8890
N 1.5829 -1.6783 -0.0812
F 4.8004 1.1509 -2.6527
H -2.4229 1.9809 1.0287
H 0.0999 -1.3021 1.4083
O 0.1771 1.2271 -1.8298
H 1.5909 0.5989 1.0146
H -4.0163 -3.4906 1.8743
C 1.0116 1.0251 -0.9828
N -3.8551 -2.6541 1.3305
C -1.8309 1.1758 0.5882

C=C[C@H](CO)S/C=C/c1ccc(C#N)cc1, C13H13NOS:

Rotational constants (GHz): 1.416, 0.153, 0.141

29
C=C[C@H](CO)S/C=C/c1ccc(C#N)cc1 C13H13NOS
H -2.7817 -0.5669 2.5164
H 0.3089 -1.5710 -1.1286
H -1.8078 0.3172 5.1478
H -0.0826 0.8670 2.9227
H -0.1788 2.2073 -1.3473
C 1.5040 -1.7790 -2.8765
H -0.4009 -0.2955 0.4213
C 0.6706 0.3430 -2.0557
O -1.5266 1.2357 5.1168
N 3.4567 -2.4996 -5.6973
C -0.9987 -1.5882 2.9587
C -1.1577 0.8923 2.7428
H -2.8949 1.7881 3.6518
C 2.8558 -1.8865 -4.9196
C 1.9943 0.2527 -4.0890
S -1.4602 1.7431 1.1584
C 1.2780 0.9739 -3.1469
C -1.7195 -0.4903 2.7265
C 0.7885 -1.0494 -1.9446
C -0.0487 1.1640 -1.0826
C -0.5287 0.7288 0.0919
H 0.0624 -1.5273 3.1631
H -1.4514 -2.5692 2.9508
H 2.4605 0.7529 -4.9252
H -1.4198 2.7523 3.8012
H 1.1897 2.0469 -3.2513
C 2.1140 -1.1302 -3.9546
H 1.5904 -2.8515 -2.7817
C -1.8155 1.7394 3.8307